**Geometry, calculated (isolated molecules, Å, at the energy minimum)**

31
C14H14O3
H -2.056 -2.073 -1.344
C -1.577 1.560 -0.581
H 0.881 2.265 -1.473
C 1.679 -0.755 -1.426
H -2.262 -2.159 1.708
H -3.535 -1.870 0.529
H -1.665 -3.413 -0.280
C -2.243 -0.235 0.889
O -2.075 0.351 1.919
C 1.830 2.979 0.251
C -0.343 1.819 0.242
H -0.204 -1.163 -2.373
C 0.617 2.729 -0.522
O -2.277 0.384 -0.334
C 2.422 -0.841 -0.254
H 0.142 -2.397 1.709
C 1.864 -1.441 0.870
H 2.434 -1.511 1.786
H 2.105 -0.291 -2.304
H 3.695 3.354 1.484
C -0.193 -1.850 -0.343
H 3.424 -0.437 -0.214
O -1.949 2.237 -1.490
H -0.648 2.276 1.182
C -1.624 -2.327 -0.378
H 0.139 0.876 0.496
H 0.125 3.671 -0.757
C 0.568 -1.943 0.824
C 2.822 3.171 0.909
C -2.476 -1.713 0.740
C 0.380 -1.253 -1.466
SMILES: C#CCCC(=O)OC(=O)CCc1ccccc1

24
C9H10O5
C 1.531 2.171 0.770
C -0.925 -3.241 -0.290
H 1.502 4.244 1.158
H -2.707 -2.782 -1.422
H -2.715 -2.130 0.235
C -0.017 -2.584 0.649
H 2.683 3.330 2.120
C -1.001 1.163 -0.333
H 0.857 0.132 -0.629
C 0.390 1.066 -0.933
O -1.455 2.143 0.163
O 1.157 2.186 -0.529
O -0.999 -0.896 -2.229
H 2.985 3.685 0.395
H 0.326 1.107 -2.014
H 1.279 -1.334 2.029
H -1.307 -4.168 0.135
C -2.105 -2.320 -0.643
C 2.233 3.438 1.140
C 0.680 -1.933 1.388
C -1.555 -1.025 -1.174
O 1.300 1.246 1.504
H -0.384 -3.494 -1.202
O -1.752 -0.004 -0.290
SMILES: C#CCCC(=O)OC(=O)COC(C)=O

32
C14H14O4
C 1.877 0.306 0.683
C -0.411 1.929 0.722
H -2.410 2.241 -0.987
C 3.037 -0.656 0.663
C 1.367 0.849 -0.488
H -1.107 -2.819 0.228
C -2.156 3.096 -0.359
O -1.537 2.673 0.843
O 3.361 -2.706 1.885
H -0.397 1.642 2.841
H -0.144 2.052 -1.415
H -1.178 -2.502 -2.247
C 1.236 0.614 1.889
C 0.109 1.414 1.914
H -3.061 3.613 -0.062
H 3.413 -0.776 -0.352
C -1.235 -1.631 -1.594
C 0.843 -2.197 -0.323
C 2.673 -2.033 1.186
H -0.644 -0.847 -2.067
O 1.507 -2.186 -1.321
H 1.841 0.616 -1.432
H -4.766 -0.491 -1.239
H 1.613 0.201 2.816
C -3.759 -0.810 -1.343
C -0.632 -1.952 -0.231
H -0.773 -1.118 0.460
H -1.512 3.782 -0.913
C 0.230 1.659 -0.482
H 3.861 -0.318 1.288
O 1.376 -2.458 0.911
C -2.621 -1.187 -1.473
SMILES: C#CCCC(=O)OC(=O)Cc1ccc(OC)cc1

25
C11H10O4
C -0.675 0.666 -2.439
H 0.942 -0.329 -3.336
C 2.668 0.672 -1.351
O -1.221 1.047 -1.210
H 0.609 -2.460 3.060
H -1.091 1.249 1.296
C -2.317 -0.394 2.025
C 0.472 -0.317 -2.358
O -1.870 -1.054 -0.699
H 2.035 -0.000 1.812
O -1.062 1.194 -3.431
H 4.035 1.189 0.367
H -3.089 -1.048 1.622
C 2.154 0.178 0.760
C 1.466 0.044 -1.313
H 0.055 -1.303 -2.152
H 3.169 1.029 -2.234
H -2.730 0.096 2.907
C -1.959 0.667 0.991
C -1.676 0.077 -0.361
C -0.218 -1.861 2.770
C 3.119 0.758 0.007
O 1.138 -0.266 -0.029
C -1.169 -1.203 2.430
H -2.784 1.370 0.865
SMILES: C#CCCC(=O)OC(=O)Cc1ccco1